# Deprotonation enthalpies of Cc1ccc2ccc(C(=O)O)cc2n1 (calculated, isolated molecules, 298.15 K, ±0.6 kcal/mol)

ion formed: atom, deprotonation enthalpy (kcal/mol)
Cc1ccc2ccc(C(=O)[O-])cc2n1: O, 338.2